A distorted molecule, calculated positions (Å) and forces (eV/Å, ±0.009). Atoms in the order of the SMILES, hydrogens last

# N#Cc1ccc(Cc2ccccc2)o1

Energy above the relaxed shape: 2.885 eV

N1: at (-3.451, 0.337, -4.940); force (-0.036, 0.008, -0.044)
C2: at (-2.725, 0.160, -4.056); force (0.035, -0.011, 0.041)
C3: at (-1.825, -0.077, -2.988); force (0.030, -0.010, 0.022)
C4: at (-0.847, -1.006, -2.814); force (-0.015, 0.003, -0.022)
C5: at (-0.278, -0.739, -1.533); force (-0.020, 0.011, -0.013)
C6: at (-0.952, 0.329, -1.029); force (0.014, 0.009, 0.036)
C7: at (-0.854, 1.091, 0.248); force (0.072, 0.174, -0.112)
C8: at (0.224, 0.537, 1.141); force (-0.936, 0.842, -1.059)
C9: at (-0.033, -0.566, 1.954); force (-4.309, 3.789, -4.635)
C10: at (1.033, -0.848, 2.564); force (-3.034, -12.106, 8.868)
C11: at (2.243, -0.544, 2.744); force (6.267, 3.869, -0.957)
C12: at (2.506, 0.557, 1.937); force (1.338, 0.915, -0.267)
C13: at (1.501, 1.092, 1.139); force (0.050, 0.146, -0.099)
O14: at (-1.903, 0.749, -1.905); force (0.001, -0.017, -0.004)
H15: at (-0.578, -1.775, -3.516); force (0.000, 0.007, 0.008)
H16: at (0.523, -1.266, -1.047); force (0.003, -0.001, -0.005)
H17: at (-0.656, 2.140, 0.020); force (-0.030, 0.006, -0.028)
H18: at (-1.822, 1.056, 0.752); force (-0.002, -0.008, 0.021)
H19: at (-1.023, -1.003, 1.961); force (0.351, -0.274, 0.353)
H20: at (0.756, -1.958, 3.379); force (0.687, 2.765, -2.034)
H21: at (3.022, -0.961, 3.365); force (-0.515, -0.266, 0.036)
H22: at (3.492, 0.999, 1.930); force (0.060, 0.178, -0.126)
H23: at (1.709, 1.949, 0.510); force (-0.009, -0.032, 0.022)